Enthalpies of homolysis (calculated, gas phase, 298.15 K, some bonds left out, from a machine-learned potential, ±0.5 kcal/mol)

C#CCc1cccc(C)c1

bond,radicals formed,enthalpy of homolysis (kcal/mol)
C-H,C#C[CH]c1cccc(C)c1 + hydrogen atom ([H]),78.8
C-H,C#CCc1cccc([CH2])c1 + hydrogen atom ([H]),89.2
C-C,C#C[CH2] + Cc1c[c]ccc1,90.3
C-C,C#CCc1c[c]ccc1 + methyl radical ([CH3]),102.5
C-C,[C]#C + [CH2]c1cccc(C)c1,111.6
C-H,C#CCc1c[c]cc(C)c1 + hydrogen atom ([H]),112.5
C-H,C#CCc1[c]c(C)ccc1 + hydrogen atom ([H]),112.7
C-H,C#CCc1cc[c]c(C)c1 + hydrogen atom ([H]),112.8
C-H,C#CCc1[c]ccc(C)c1 + hydrogen atom ([H]),113.2
C-H,[C]#CCc1cccc(C)c1 + hydrogen atom ([H]),133.2

COC(=O)c1cc(C(=O)O)on1

bond,radicals formed,enthalpy of homolysis (kcal/mol)
C-O,methyl radical ([CH3]) + [O]C(=O)c1cc(C(=O)O)on1,90.5
C-H,[CH2]OC(=O)c1cc(C(=O)O)on1 + hydrogen atom ([H]),99.8
C-O,methoxy radical (C[O]) + O=[C]c1cc(C(=O)O)on1,101.5
C-C,CO[C]=O + O=C(O)c1c[c]no1,108.3
C-C,COC(=O)c1c[c]on1 + O=[C]O,108.7
C-O,COC(=O)c1cc([C]=O)on1 + hydroxyl radical ([OH]),109.7
O-H,COC(=O)c1cc(C([O])=O)on1 + hydrogen atom ([H]),111.9
C-H,COC(=O)c1[c]c(C(=O)O)on1 + hydrogen atom ([H]),123.9

CC(=C=O)S(C)(=O)=O

bond,radicals formed,enthalpy of homolysis (kcal/mol)
C-S,C[C]=C=O + C[S](=O)=O,72.1
C-S,CC(=C=O)[S](=O)=O + methyl radical ([CH3]),72.4
C-H,[CH2]C(=C=O)S(C)(=O)=O + hydrogen atom ([H]),93.0
C-C,methyl radical ([CH3]) + CS(=O)(=O)[C]=C=O,95.6
C-H,[CH2]S(=O)(=O)C(C)=C=O + hydrogen atom ([H]),103.6

CC(=O)C1=CC(C(C)=O)C1

bond,radicals formed,enthalpy of homolysis (kcal/mol)
C-C,CC(=O)C1=C[CH]C1 + acetyl radical (C[C]=O),70.3
C-H,CC(=O)[C]1C=C(C(C)=O)C1 + hydrogen atom ([H]),82.5
C-C,CC(=O)C1=CC([C]=O)C1 + methyl radical ([CH3]),84.9
C-C,methyl radical ([CH3]) + CC(=O)C1C=C([C]=O)C1,85.9
C-H,CC(=O)C1=CC(C(C)=O)[CH]1 + hydrogen atom ([H]),93.6
C-H,[CH2]C(=O)C1=CC(C(C)=O)C1 + hydrogen atom ([H]),96.3
C-H,[CH2]C(=O)C1C=C(C(C)=O)C1 + hydrogen atom ([H]),96.3
C-C,acetyl radical (C[C]=O) + CC(=O)C1C=[C]C1,98.4
C-H,CC(=O)C1=[C]C(C(C)=O)C1 + hydrogen atom ([H]),111.8

NC(=O)c1nc(S)cs1

bond,radicals formed,enthalpy of homolysis (kcal/mol)
S-H,NC(=O)c1nc([S])cs1 + hydrogen atom ([H]),80.2
C-S,NC(=O)c1n[c]cs1 + sulfanyl radical ([SH]),89.3
C-N,amino radical ([NH2]) + O=[C]c1nc(S)cs1,103.7
N-H,[NH]C(=O)c1nc(S)cs1 + hydrogen atom ([H]),116.4
C-H,NC(=O)c1nc(S)[c]s1 + hydrogen atom ([H]),119.4

O=CC=CC(O)Oc1ccccc1

bond,radicals formed,enthalpy of homolysis (kcal/mol)
C-O,O=CC=C[CH]O + phenoxy radical ([O]c1ccccc1),41.6
C-O,O=CC=C[CH]Oc1ccccc1 + hydroxyl radical ([OH]),79.6
C-H,O=[C]C=CC(O)Oc1ccccc1 + hydrogen atom ([H]),90.7
C-C,formyl radical ([CH]=O) + [CH]=CC(O)Oc1ccccc1,97.3
C-C,[CH]=CC=O + O[CH]Oc1ccccc1,99.8
C-O,[O]C(O)C=CC=O + phenyl radical ([c]1ccccc1),101.7
O-H,[O]C(C=CC=O)Oc1ccccc1 + hydrogen atom ([H]),107.9
C-H,O=CC=[C]C(O)Oc1ccccc1 + hydrogen atom ([H]),110.6
C-H,O=C[C]=CC(O)Oc1ccccc1 + hydrogen atom ([H]),110.9
C-H,O=CC=CC(O)Oc1[c]cccc1 + hydrogen atom ([H]),112.5
C-H,O=CC=CC(O)Oc1c[c]ccc1 + hydrogen atom ([H]),112.6
C-H,O=CC=CC(O)Oc1cc[c]cc1 + hydrogen atom ([H]),113.7

CC(=O)Oc1cnc(C(C)=O)cn1

bond,radicals formed,enthalpy of homolysis (kcal/mol)
C-O,acetyl radical (C[C]=O) + CC(=O)c1cnc([O])cn1,79.6
C-C,CC(=O)Oc1cnc([C]=O)cn1 + methyl radical ([CH3]),88.8
C-C,methyl radical ([CH3]) + CC(=O)c1cnc(O[C]=O)cn1,93.5
C-C,CC(=O)Oc1cn[c]cn1 + acetyl radical (C[C]=O),94.7
C-H,[CH2]C(=O)c1cnc(OC(C)=O)cn1 + hydrogen atom ([H]),95.6
C-O,CC([O])=O + CC(=O)c1cn[c]cn1,98.1
C-H,[CH2]C(=O)Oc1cnc(C(C)=O)cn1 + hydrogen atom ([H]),98.6
C-H,CC(=O)Oc1[c]nc(C(C)=O)cn1 + hydrogen atom ([H]),108.3
C-H,CC(=O)Oc1cnc(C(C)=O)[c]n1 + hydrogen atom ([H]),110.0

COC(=O)NCC#N

bond,radicals formed,enthalpy of homolysis (kcal/mol)
C-H,COC(=O)N[CH]C#N + hydrogen atom ([H]),84.7
C-N,COC([NH])=O + [CH2]C#N,85.3
C-O,methyl radical ([CH3]) + N#CCNC([O])=O,89.7
C-H,[CH2]OC(=O)NCC#N + hydrogen atom ([H]),99.8
C-O,methoxy radical (C[O]) + N#CCN[C]=O,100.9
C-N,CO[C]=O + N#CC[NH],101.5
N-H,COC(=O)[N]CC#N + hydrogen atom ([H]),109.3
C-C,[CH2]NC(=O)OC + [C]#N,110.4